## Calculated proton affinities (gas phase, 298.15 K, machine-learned potential, ±2 kJ/mol)

### trifluoromethoxycyclobutane (FC(F)(F)OC1CCC1)

{"ion_formed": "FC(F)(F)[OH+]C1CCC1", "atom": "O", "proton_affinity_kj_per_mol": 710}

### O=CCC=NCCO

{"ion_formed": "O=CCC=[NH+]CCO", "atom": "N", "proton_affinity_kj_per_mol": 954}
{"ion_formed": "O=CCC=NCC[OH2+]", "atom": "O", "proton_affinity_kj_per_mol": 870}

### NC(=O)c1csc(S)n1

{"ion_formed": "NC(=O)c1csc(S)[nH+]1", "atom": "N", "proton_affinity_kj_per_mol": 896}
{"ion_formed": "NC(=[OH+])c1csc(S)n1", "atom": "O", "proton_affinity_kj_per_mol": 889}
{"ion_formed": "NC(=O)c1csc([SH2+])n1", "atom": "S", "proton_affinity_kj_per_mol": 732}

### NC(=O)CBCc1ccccc1

{"ion_formed": "NC(=[OH+])CBCc1ccccc1", "atom": "O", "proton_affinity_kj_per_mol": 917}